**Conformers (calculated, isolated molecules, atoms numbered as in the SMILES, hydrogens last, ±0.4 kJ/mol)**

CC#CN1C[C@H]1c1ccc(C(F)(F)F)cc1

{"conformer": "1", "shape": "C5-C6-C7-C8 51°; C9-C10-C11-F12 119°", "delta_e_kj_per_mol": 0.00}
{"conformer": "2", "shape": "C5-C6-C7-C8 -27°; C9-C10-C11-F12 -156°", "delta_e_kj_per_mol": 9.43}

CC#CN1C[C@H]1c1ccccc1

{"conformer": "1", "shape": "C5-C6-C7-C8 -129°", "delta_e_kj_per_mol": 0.00}
{"conformer": "2", "shape": "C5-C6-C7-C8 -167°", "delta_e_kj_per_mol": 6.98}

CC(=O)[C@H]1C[N@]1Br

{"conformer": "1", "shape": "C1-C2-C4-C5 -54°", "delta_e_kj_per_mol": 0.00}
{"conformer": "2", "shape": "C1-C2-C4-C5 172°", "delta_e_kj_per_mol": 3.95}

CC(=O)[C@H]1C[N@]1[C@H]1CO1

{"conformer": "1", "shape": "C1-C2-C4-C5 -30°; C5-N6-C7-C8 -118°", "delta_e_kj_per_mol": 0.00}
{"conformer": "2", "shape": "C1-C2-C4-C5 -50°; C5-N6-C7-C8 -10°", "delta_e_kj_per_mol": 15.76}
{"conformer": "3", "shape": "C1-C2-C4-C5 -35°; C5-N6-C7-C8 -5°", "delta_e_kj_per_mol": 16.12}
{"conformer": "4", "shape": "C1-C2-C4-C5 -175°; C5-N6-C7-C8 133°", "delta_e_kj_per_mol": 16.28}